Calculated positions (Å), a relaxed molecule. Atoms in no particular order

Positions:
H1 0.507 -1.119 -1.818
O2 0.411 -0.766 2.661
H3 1.638 0.430 0.560
C4 0.693 2.573 -1.614
C5 1.496 0.281 -0.512
C6 -0.948 -0.508 -0.390
N7 -0.536 -1.107 1.968
C8 0.493 -0.853 -0.762
Br9 -2.932 0.258 1.514
O10 -1.023 -2.219 1.923
C11 -1.094 -0.054 1.044
H12 -0.548 0.852 1.278
H13 -1.591 -1.371 -0.546
H14 0.376 3.487 -2.052
C15 1.078 1.544 -1.119
H16 2.468 -0.006 -0.913
H17 0.822 -1.733 -0.208
H18 -1.312 0.307 -1.015

SMILES: C#CCCC[C@@H](Br)[N+](=O)[O-]